## Calculated conformers (gas phase, atoms numbered as in the SMILES, hydrogens last, ±0.1 kcal/mol)

### CC(=O)CBc1cccs1

| conformer | shape | relative energy (kcal/mol) |
| --- | --- | --- |
| 1 | C1-C2-C4-B5 -79°; C2-C4-B5-C6 -138°; C4-B5-C6-C7 -177° | 0.00 |
| 2 | C1-C2-C4-B5 -85°; C2-C4-B5-C6 -79°; C4-B5-C6-C7 3° | 0.33 |
| 3 | C1-C2-C4-B5 -81°; C2-C4-B5-C6 176°; C4-B5-C6-C7 179° | 0.73 |

### CC(=O)CCBC=O

| conformer | shape | relative energy (kcal/mol) |
| --- | --- | --- |
| 1 | C1-C2-C4-C5 -172°; C2-C4-C5-B6 -175°; C4-C5-B6-C7 10°; C5-B6-C7-O8 -75° | 0.00 |
| 2 | C1-C2-C4-C5 -166°; C2-C4-C5-B6 -163°; C4-C5-B6-C7 -151°; C5-B6-C7-O8 87° | 0.25 |

### CC(=O)CCBF

| conformer | shape | relative energy (kcal/mol) |
| --- | --- | --- |
| 1 | C1-C2-C4-C5 173°; C2-C4-C5-B6 178°; C4-C5-B6-F7 -3° | 0.00 |
| 2 | C1-C2-C4-C5 180°; C2-C4-C5-B6 179°; C4-C5-B6-F7 -2° | 0.49 |
| 3 | C1-C2-C4-C5 178°; C2-C4-C5-B6 176°; C4-C5-B6-F7 172° | 1.34 |

### CC(=O)CCBNC(C)=O

| conformer | shape | relative energy (kcal/mol) |
| --- | --- | --- |
| 1 | C1-C2-C4-C5 162°; C2-C4-C5-B6 42°; C4-C5-B6-N7 -141°; C5-B6-N7-C8 -177°; B6-N7-C8-C9 3° | 0.00 |
| 2 | C1-C2-C4-C5 164°; C2-C4-C5-B6 39°; C4-C5-B6-N7 68°; C5-B6-N7-C8 180°; B6-N7-C8-C9 -4° | 1.27 |
| 3 | C1-C2-C4-C5 -173°; C2-C4-C5-B6 75°; C4-C5-B6-N7 -83°; C5-B6-N7-C8 179°; B6-N7-C8-C9 2°; hydrogen bond N7-H···O3 2.25 Å | 2.52 |
| 4 | C1-C2-C4-C5 -61°; C2-C4-C5-B6 -62°; C4-C5-B6-N7 130°; C5-B6-N7-C8 -180°; B6-N7-C8-C9 1° | 4.84 |
| 5 | C1-C2-C4-C5 69°; C2-C4-C5-B6 62°; C4-C5-B6-N7 56°; C5-B6-N7-C8 -180°; B6-N7-C8-C9 3° | 6.16 |

### CC(=O)CCBc1ccco1

| conformer | shape | relative energy (kcal/mol) |
| --- | --- | --- |
| 1 | C1-C2-C4-C5 -177°; C2-C4-C5-B6 173°; C4-C5-B6-C7 146°; C5-B6-C7-C8 -3° | 0.00 |
| 2 | C1-C2-C4-C5 178°; C2-C4-C5-B6 -180°; C4-C5-B6-C7 -80°; C5-B6-C7-C8 178° | 0.15 |

### CC(=O)CCBc1cccs1

| conformer | shape | relative energy (kcal/mol) |
| --- | --- | --- |
| 1 | C1-C2-C4-C5 169°; C2-C4-C5-B6 167°; C4-C5-B6-C7 144°; C5-B6-C7-C8 174° | 0.00 |
| 2 | C1-C2-C4-C5 -179°; C2-C4-C5-B6 180°; C4-C5-B6-C7 178°; C5-B6-C7-C8 179° | 0.91 |
| 3 | C1-C2-C4-C5 -117°; C2-C4-C5-B6 71°; C4-C5-B6-C7 -95°; C5-B6-C7-C8 -2° | 0.96 |